**Computed enthalpies of isomers (isolated molecules, 298.15 K)**

C8H15NO3 (±0.5 kcal/mol):

isomer: ΔH relative to the lowest isomer listed (kcal/mol)
CC(C)N1CCO[C@@H](C(=O)O)C1: 0.0
CCN1CCO[C@@H](OC(C)=O)C1: 2.8
CCN1CCO[C@@H](C(=O)OC)C1: 12.2
CC[C@@H]1CN(OC(C)=O)CCO1: 31.7

C10H12N2 (±0.5 kcal/mol):

CC(C)(C)c1cccnc1C#N: 0.0
N/C=C/C=C/c1ccc(N)cc1: 7.5
C=CCc1ccnc(C(=C)C)n1: 16.4
N/C=C\[C@@H]1C[C@H]1c1ccncc1: 24.9
c1nc(C2CC2)ncc1C1CC1: 33.1

C16H29NO (±0.3 kcal/mol):

C1CC(CCC[C@@H]2CC[C@H]3NCCOC[C@@H]3C2)C1: 0.0
C1CC(CCC[C@@H]2CC[C@@H]3NCCOC[C@H]3C2)C1: 1.6
C1CC(CCC[C@@H]2CC[C@@H]3NCCOC[C@@H]3C2)C1: 1.8
C1CC(CCC[C@@H]2CC[C@H]3NCCOC[C@H]3C2)C1: 3.2

C5H12O3S2 (±0.2 kcal/mol):

CSC[C@@H](O)[C@@H](O)[S@](C)=O: 0.0
CSC[C@@H](O)[C@H](O)[S@](C)=O: 0.5
CSC[C@@H](O)[C@H](O)[S@@](C)=O: 0.6
CSC[C@@H](O)[C@@H](O)[S@@](C)=O: 0.9

C11H13NO2Si (±0.2 kcal/mol):

O=C1NC(=O)[C@@H](Cc2ccccc2)[C@@H]1[SiH3]: 0.0
O=C1NC(=O)[C@H](Cc2ccccc2)[C@@H]1[SiH3]: 2.9

C13H18N4O (±0.8 kcal/mol):

O=C(Nc1ccncn1)N[C@@H]1CC[C@H]2CC[C@H]2C1: 0.0
O=C(Nc1cncnc1)[C@@H]1NCC[C@H]2CCC[C@H]21: 3.1
N#C[C@@H]1CCCC[C@@H]1NCNC(=O)c1cc[nH]c1: 3.8
O=C(Nc1ccccn1)N[C@@H]1CCN[C@@H]2CC[C@@H]21: 7.1
C[C@@H](c1ncc[nH]1)[C@@H]1CCC[C@H]2OCN(C#N)[C@@H]12: 20.0
O=C(N[C@@H]1NCC[C@@H]2CCC[C@@H]21)c1ccnnc1: 24.5
O=C(C[C@@H]1NC[C@H]2NCN[C@H]2N1)c1ccccc1: 25.7
C(=N\[C@@]12CNC[C@H]1CCCCO2)/c1ccncn1: 35.5
COCC(C)(C)c1cnnn1Cc1cccnc1: 45.8
c1ncc2c(n1)COC[C@@H]2CN1CN[C@@H]2CC[C@@H]21: 49.9
CC(=O)[C@@H]1C[C@@H]2CC[C@@H]2C[C@@H]1/C=N/c1c[nH]nn1: 56.4

C5H8ClN (±0.3 kcal/mol):

CC(C)(Cl)CC#N: 0.0
CC(C)(C#N)CCl: 4.0
C=C(C)C(=N)CCl: 19.7
C=CC(=N)CCCl: 21.2
CN(C)C#CCCl: 57.6

C6H6F3NO5 (±0.7 kcal/mol):

NC(=O)CC(=O)OC(=O)COC(F)(F)F: 0.0
CC(=O)O/C=N\OC(=O)COC(F)(F)F: 51.8
COC(=O)CC(=O)O/N=C\OC(F)(F)F: 54.0